**Computed torsional profiles (isolated molecules, the rest relaxed at each angle, atoms numbered as in the SMILES, hydrogens last, ±0.004 eV)**

Clc1ccc(CCBr)cc1:

| C5-C6-C7-Br8 angle (degrees) | energy (eV) |
| --- | --- |
| -165 | 0.024 |
| -150 | 0.084 |
| -135 | 0.148 |
| -120 | 0.173 |
| -105 | 0.139 |
| -90 | 0.074 |
| -75 | 0.024 |
| -60 | 0.020 |
| -45 | 0.069 |
| -30 | 0.151 |
| -15 | 0.230 |
| 0 | 0.262 |
| 15 | 0.230 |
| 30 | 0.151 |
| 45 | 0.069 |
| 60 | 0.020 |
| 75 | 0.024 |
| 90 | 0.074 |
| 105 | 0.139 |
| 120 | 0.173 |
| 135 | 0.148 |
| 150 | 0.084 |
| 165 | 0.024 |
| 180 | 0.000 |

N#Cc1ccc([C@@H]2CC[C@@H](C(F)F)C2=O)cc1:

| C9-C10-C11-F12 angle (degrees) | energy (eV) |
| --- | --- |
| -165 | 0.126 |
| -150 | 0.177 |
| -135 | 0.226 |
| -120 | 0.248 |
| -105 | 0.231 |
| -90 | 0.185 |
| -75 | 0.142 |
| -60 | 0.130 |
| -45 | 0.154 |
| -30 | 0.192 |
| -15 | 0.210 |
| 0 | 0.186 |
| 15 | 0.120 |
| 30 | 0.046 |
| 45 | 0.000 |
| 60 | 0.007 |
| 75 | 0.064 |
| 90 | 0.144 |
| 105 | 0.212 |
| 120 | 0.247 |
| 135 | 0.234 |
| 150 | 0.185 |
| 165 | 0.129 |
| 180 | 0.105 |

N=C/C=C/c1ccc(Cl)cc1:

| N1-C2-C3-C4 angle (degrees) | energy (eV) |
| --- | --- |
| -165 | 0.016 |
| -150 | 0.063 |
| -135 | 0.135 |
| -120 | 0.218 |
| -105 | 0.278 |
| -90 | 0.280 |
| -75 | 0.238 |
| -60 | 0.184 |
| -45 | 0.142 |
| -30 | 0.126 |
| -15 | 0.132 |
| 0 | 0.139 |
| 15 | 0.132 |
| 30 | 0.126 |
| 45 | 0.142 |
| 60 | 0.184 |
| 75 | 0.238 |
| 90 | 0.280 |
| 105 | 0.278 |
| 120 | 0.218 |
| 135 | 0.135 |
| 150 | 0.063 |
| 165 | 0.016 |
| 180 | 0.000 |

CC(=O)O[C@@H]1CN1:

| C1-C2-O4-C5 angle (degrees) | energy (eV) |
| --- | --- |
| -165 | 0.028 |
| -150 | 0.112 |
| -135 | 0.242 |
| -120 | 0.375 |
| -105 | 0.469 |
| -90 | 0.514 |
| -75 | 0.510 |
| -60 | 0.461 |
| -45 | 0.391 |
| -30 | 0.331 |
| -15 | 0.294 |
| 0 | 0.283 |
| 15 | 0.295 |
| 30 | 0.332 |
| 45 | 0.389 |
| 60 | 0.452 |
| 75 | 0.497 |
| 90 | 0.499 |
| 105 | 0.445 |
| 120 | 0.343 |
| 135 | 0.217 |
| 150 | 0.101 |
| 165 | 0.023 |
| 180 | 0.000 |